**Tautomers (computed, isolated molecules, 298.15 K, machine-learned potential, ±0.014 eV)**

tautomer A           tautomer B           ΔH (A to B) (eV)  ΔG (A to B) (eV)
O=C(S)C[N+](=O)[O-]  O=C(S)C=[N+]([O-])O  0.161             0.219
O=C(S)C[N+](=O)[O-]  [O-][N+](O)=CC(O)=S  0.366             0.419
O=C(S)C[N+](=O)[O-]  O=[N+]([O-])CC(O)=S  0.157             0.176
O=C(S)C[N+](=O)[O-]  O=[N+]([O-])C=C(O)S  0.194             0.235
O=C(S)C[SiH3]        OC(=S)C[SiH3]        0.132             0.142
O=C(S)C[SiH3]        OC(S)=C[SiH3]        0.677             0.652
C#CCC(=O)SCCC        C#CC=C(O)SCCC        0.478             0.493
C#CCCC(=O)SC         C#CCC=C(O)SC         0.868             0.875
C#CCCSC(C)=O         C#CCCSC(=C)O         0.873             0.930
C#CCSC(=O)CCC        C#CCSC(O)=CCC        0.776             0.770